Reaction enthalpies from bond strengths, calculated (isolated molecules, 298.15 K, bond dissociation enthalpies in kcal/mol, machine-learned potential, ±0.6 kcal/mol)

O=C(NCF)c1cccc(S)c1 + ammonia (N) → Nc1cccc(C(=O)NCF)c1 + hydrogen sulfide (S); broken C-S in O=C(NCF)c1cccc(S)c1 85.9, N-H in ammonia (N) 107.2; formed C-N in Nc1cccc(C(=O)NCF)c1 105.2, S-H in hydrogen sulfide (S) 90.9; ΔH 193.1 - 196.1 = -3.0 kcal/mol

O=C(NCO)c1cccc(C2CC2)c1 + water (O) → hydrogen peroxide (OO) + CNC(=O)c1cccc(C2CC2)c1; broken O-C in O=C(NCO)c1cccc(C2CC2)c1 91.6, O-H in water (O) 118.6; formed O-O in hydrogen peroxide (OO) 50.1, C-H in CNC(=O)c1cccc(C2CC2)c1 93.2; ΔH 210.2 - 143.3 = 66.9 kcal/mol

O=C(NCO)c1cccc(Cc2ccccc2)c1 + water (O) → O=C(O)c1cccc(Cc2ccccc2)c1 + NCO; broken C-N in O=C(NCO)c1cccc(Cc2ccccc2)c1 98.0, O-H in water (O) 118.6; formed C-O in O=C(O)c1cccc(Cc2ccccc2)c1 109.5, N-H in NCO 101.3; ΔH 216.6 - 210.8 = 5.8 kcal/mol